**Bond strengths (computed, gas phase, 298.15 K, ±0.6 kcal/mol)**

FCc1cccc([SiH3])c1

bond: radicals formed; bond dissociation enthalpy (kcal/mol)
- C-H: FCc1c[c]cc([SiH3])c1 + hydrogen atom ([H]); 112.5
- C-H: FCc1[c]ccc([SiH3])c1 + hydrogen atom ([H]); 112.5
- C-H: FCc1cc[c]c([SiH3])c1 + hydrogen atom ([H]); 111.6
- C-H: FCc1[c]c([SiH3])ccc1 + hydrogen atom ([H]); 111.0
- C-C: [CH2]F + [SiH3]c1c[c]ccc1; 103.0
- C-F: fluorine atom ([F]) + [CH2]c1cccc([SiH3])c1; 98.9
- C-Si: FCc1c[c]ccc1 + [SiH3]; 97.8
- Si-H: FCc1cccc([SiH2])c1 + hydrogen atom ([H]); 90.2
- C-H: F[CH]c1cccc([SiH3])c1 + hydrogen atom ([H]); 87.1

Fc1ccc(-c2cccc(C[SiH3])c2)cc1

- C-F: fluorine atom ([F]) + [SiH3]Cc1cccc(-c2cc[c]cc2)c1; 126.7
- C-C: Fc1cc[c]cc1 + [SiH3]Cc1c[c]ccc1; 118.8
- C-H: Fc1[c]cc(-c2cccc(C[SiH3])c2)cc1 + hydrogen atom ([H]); 115.0
- C-H: Fc1ccc(-c2cc[c]c(C[SiH3])c2)cc1 + hydrogen atom ([H]); 113.0
- C-H: Fc1ccc(-c2[c]ccc(C[SiH3])c2)cc1 + hydrogen atom ([H]); 112.9
- C-H: Fc1c[c]c(-c2cccc(C[SiH3])c2)cc1 + hydrogen atom ([H]); 112.8
- C-H: Fc1ccc(-c2c[c]cc(C[SiH3])c2)cc1 + hydrogen atom ([H]); 112.6
- C-H: Fc1ccc(-c2[c]c(C[SiH3])ccc2)cc1 + hydrogen atom ([H]); 112.5
- C-C: Fc1ccc(-c2c[c]ccc2)cc1 + [CH2][SiH3]; 101.5
- Si-H: Fc1ccc(-c2cccc(C[SiH2])c2)cc1 + hydrogen atom ([H]); 92.2
- C-H: Fc1ccc(-c2cccc([CH][SiH3])c2)cc1 + hydrogen atom ([H]); 88.4
- C-Si: [CH2]c1cccc(-c2ccc(F)cc2)c1 + [SiH3]; 75.3

Fc1cccc(CCCl)c1

- C-F: fluorine atom ([F]) + ClCCc1c[c]ccc1; 126.5
- C-H: Fc1[c]ccc(CCCl)c1 + hydrogen atom ([H]); 115.6
- C-H: Fc1[c]c(CCCl)ccc1 + hydrogen atom ([H]); 115.3
- C-H: Fc1cc[c]c(CCCl)c1 + hydrogen atom ([H]); 113.7
- C-H: Fc1c[c]cc(CCCl)c1 + hydrogen atom ([H]); 113.1
- C-C: Fc1c[c]ccc1 + [CH2]CCl; 102.8
- C-H: Fc1cccc(C[CH]Cl)c1 + hydrogen atom ([H]); 98.2
- C-H: Fc1cccc([CH]CCl)c1 + hydrogen atom ([H]); 88.4
- C-Cl: [CH2]Cc1cccc(F)c1 + chlorine atom ([Cl]); 85.2
- C-C: [CH2]c1cccc(F)c1 + [CH2]Cl; 76.6

Fc1cccc(CCc2ccccc2)c1

- C-F: fluorine atom ([F]) + [c]1cccc(CCc2ccccc2)c1; 126.6
- C-H: Fc1[c]ccc(CCc2ccccc2)c1 + hydrogen atom ([H]); 115.3
- C-H: Fc1[c]c(CCc2ccccc2)ccc1 + hydrogen atom ([H]); 115.0
- C-H: Fc1cc[c]c(CCc2ccccc2)c1 + hydrogen atom ([H]); 113.5
- C-H: Fc1cccc(CCc2cc[c]cc2)c1 + hydrogen atom ([H]); 112.9
- C-H: Fc1c[c]cc(CCc2ccccc2)c1 + hydrogen atom ([H]); 112.8
- C-H: Fc1cccc(CCc2c[c]ccc2)c1 + hydrogen atom ([H]); 112.5
- C-H: Fc1cccc(CCc2[c]cccc2)c1 + hydrogen atom ([H]); 112.4
- C-C: Fc1c[c]ccc1 + [CH2]Cc1ccccc1; 104.5
- C-C: [CH2]Cc1cccc(F)c1 + phenyl radical ([c]1ccccc1); 104.0
- C-H: Fc1cccc([CH]Cc2ccccc2)c1 + hydrogen atom ([H]); 89.3
- C-H: Fc1cccc(C[CH]c2ccccc2)c1 + hydrogen atom ([H]); 89.2
- C-C: [CH2]c1cccc(F)c1 + benzyl radical ([CH2]c1ccccc1); 66.4

N#CCCc1cccc(-c2ccccc2)c1

- C-C: [C]#N + [CH2]Cc1cccc(-c2ccccc2)c1; 122.0
- C-C: N#CCCc1c[c]ccc1 + phenyl radical ([c]1ccccc1); 118.8
- C-H: N#CCCc1cc[c]c(-c2ccccc2)c1 + hydrogen atom ([H]); 112.9
- C-H: N#CCCc1cccc(-c2cc[c]cc2)c1 + hydrogen atom ([H]); 112.9
- C-H: N#CCCc1[c]ccc(-c2ccccc2)c1 + hydrogen atom ([H]); 112.8
- C-H: N#CCCc1[c]c(-c2ccccc2)ccc1 + hydrogen atom ([H]); 112.8
- C-H: N#CCCc1c[c]cc(-c2ccccc2)c1 + hydrogen atom ([H]); 112.6
- C-H: N#CCCc1cccc(-c2c[c]ccc2)c1 + hydrogen atom ([H]); 112.5
- C-H: N#CCCc1cccc(-c2[c]cccc2)c1 + hydrogen atom ([H]); 112.5
- C-C: [CH2]CC#N + [c]1cccc(-c2ccccc2)c1; 104.6
- C-H: N#C[CH]Cc1cccc(-c2ccccc2)c1 + hydrogen atom ([H]); 93.8
- C-H: N#CC[CH]c1cccc(-c2ccccc2)c1 + hydrogen atom ([H]); 89.9
- C-C: [CH2]C#N + [CH2]c1cccc(-c2ccccc2)c1; 72.0

N#CCCc1cccc(C(=O)O)c1

- C-C: [C]#N + [CH2]Cc1cccc(C(=O)O)c1; 121.3
- C-H: N#CCCc1cc[c]c(C(=O)O)c1 + hydrogen atom ([H]); 114.2
- C-H: N#CCCc1[c]c(C(=O)O)ccc1 + hydrogen atom ([H]); 113.8
- C-H: N#CCCc1c[c]cc(C(=O)O)c1 + hydrogen atom ([H]); 113.3
- C-H: N#CCCc1[c]ccc(C(=O)O)c1 + hydrogen atom ([H]); 113.1
- C-O: N#CCCc1cccc([C]=O)c1 + hydroxyl radical ([OH]); 109.8
- O-H: N#CCCc1cccc(C([O])=O)c1 + hydrogen atom ([H]); 109.8
- C-C: N#CCCc1c[c]ccc1 + O=[C]O; 107.1
- C-C: [CH2]CC#N + O=C(O)c1c[c]ccc1; 104.4
- C-H: N#C[CH]Cc1cccc(C(=O)O)c1 + hydrogen atom ([H]); 93.6
- C-H: N#CC[CH]c1cccc(C(=O)O)c1 + hydrogen atom ([H]); 90.2
- C-C: [CH2]C#N + [CH2]c1cccc(C(=O)O)c1; 71.5

N#CCCc1cccc(Cl)c1

- C-C: [C]#N + [CH2]Cc1cccc(Cl)c1; 121.0
- C-H: N#CCCc1cc[c]c(Cl)c1 + hydrogen atom ([H]); 114.8
- C-H: N#CCCc1[c]c(Cl)ccc1 + hydrogen atom ([H]); 114.3
- C-H: N#CCCc1[c]ccc(Cl)c1 + hydrogen atom ([H]); 113.5
- C-H: N#CCCc1c[c]cc(Cl)c1 + hydrogen atom ([H]); 113.1
- C-C: [CH2]CC#N + Clc1c[c]ccc1; 103.9
- C-Cl: N#CCCc1c[c]ccc1 + chlorine atom ([Cl]); 96.9
- C-H: N#C[CH]Cc1cccc(Cl)c1 + hydrogen atom ([H]); 93.5
- C-H: N#CC[CH]c1cccc(Cl)c1 + hydrogen atom ([H]); 89.7
- C-C: [CH2]C#N + [CH2]c1cccc(Cl)c1; 71.0

N#CCCc1cccc([N+](=O)[O-])c1

- C-C: [C]#N + [CH2]Cc1cccc([N+](=O)[O-])c1; 120.8
- C-H: N#CCCc1cc[c]c([N+](=O)[O-])c1 + hydrogen atom ([H]); 115.9
- C-H: N#CCCc1[c]c([N+](=O)[O-])ccc1 + hydrogen atom ([H]); 115.3
- C-H: N#CCCc1[c]ccc([N+](=O)[O-])c1 + hydrogen atom ([H]); 113.8
- C-H: N#CCCc1c[c]cc([N+](=O)[O-])c1 + hydrogen atom ([H]); 113.7
- C-C: [CH2]CC#N + O=[N+]([O-])c1c[c]ccc1; 104.5
- C-H: N#C[CH]Cc1cccc([N+](=O)[O-])c1 + hydrogen atom ([H]); 94.2
- C-H: N#CC[CH]c1cccc([N+](=O)[O-])c1 + hydrogen atom ([H]); 90.1
- C-N: N#CCCc1c[c]ccc1 + O=[N+][O-]; 73.5
- C-C: [CH2]C#N + [CH2]c1cccc([N+](=O)[O-])c1; 71.2